## Geometry of C[C@H]1CCNC[C@H](B(O)O)C1, C7H16BNO2, computed (gas phase, Å, at the energy minimum)

Rotational constants (GHz): 1.462, 0.856, 0.599

27
C[C@H]1CCNC[C@H](B(O)O)C1
H 3.01 -1.28 -0.69
H -0.89 1.33 -1.86
H -0.01 -0.28 1.38
C 2.18 -0.70 -0.29
C -0.56 1.10 -0.84
O -0.94 3.46 -0.02
H 1.17 2.24 -1.37
C -0.23 -1.03 0.61
C -0.95 -0.36 -0.57
H -2.03 -0.42 -0.42
H -0.61 -2.61 2.05
H -0.75 -0.96 -1.46
O -2.23 1.83 1.03
H 0.87 -2.35 -0.66
H 1.27 1.55 0.24
N 1.73 0.23 -1.33
H 1.50 -2.26 0.98
C -1.11 -2.11 1.23
H -1.38 -2.86 0.48
C 1.09 -1.67 0.16
C 0.95 1.34 -0.80
H -2.04 -1.68 1.61
H -2.42 0.89 1.07
H 2.55 -0.15 0.59
H -1.43 4.01 0.59
B -1.29 2.15 0.10
H 2.55 0.59 -1.80